# Vibrations of COC(=O)c1cocc1O, C6H6O4, computed (isolated molecules, harmonic)

Frequencies (harmonic, cm-1): 79, 113, 144, 156, 219, 298, 329, 349, 453, 540, 596, 621, 644, 702, 724, 787, 822, 836, 896, 994, 1060, 1149, 1186, 1194, 1224, 1236, 1302, 1318, 1408, 1481, 1491, 1498, 1508, 1592, 1672, 1759, 3070, 3155, 3187, 3290, 3310, 3667
Zero-point energy: 74.4 kcal/mol
Entropy at 298.15 K (vibrations below 60 cm^-1 counted as 60): 389.2 J/(mol K)
Rotational constants (GHz): 2.699, 0.988, 0.727